Bond dissociation enthalpy by substituent (computed, gas phase, 298.15 K, machine-learned potential, ±2 kJ/mol)

{"substituent": "dimethylamino", "molecule": "CN(C)CC#CCC(C)(C)C", "product": "[C]#CCN(C)C + [CH2]C(C)(C)C", "bond_dissociation_enthalpy_kj_per_mol": 525.4}
{"substituent": "amino", "molecule": "CC(C)(C)CC#CCN", "product": "[CH2]C(C)(C)C + [C]#CCN", "bond_dissociation_enthalpy_kj_per_mol": 525.4}
{"substituent": "H", "molecule": "CC#CCC(C)(C)C", "product": "[C]#CC + [CH2]C(C)(C)C", "bond_dissociation_enthalpy_kj_per_mol": 526.0}
{"substituent": "methyl", "molecule": "CCC#CCC(C)(C)C", "product": "[C]#CCC + [CH2]C(C)(C)C", "bond_dissociation_enthalpy_kj_per_mol": 526.2}
{"substituent": "aminomethyl", "molecule": "CC(C)(C)CC#CCCN", "product": "[CH2]C(C)(C)C + [C]#CCCN", "bond_dissociation_enthalpy_kj_per_mol": 526.8}
{"substituent": "isopropyl", "molecule": "CC(C)CC#CCC(C)(C)C", "product": "[C]#CCC(C)C + [CH2]C(C)(C)C", "bond_dissociation_enthalpy_kj_per_mol": 527.0}
{"substituent": "hydroxymethyl", "molecule": "CC(C)(C)CC#CCCO", "product": "[CH2]C(C)(C)C + [C]#CCCO", "bond_dissociation_enthalpy_kj_per_mol": 527.1}
{"substituent": "ethyl", "molecule": "CCCC#CCC(C)(C)C", "product": "[C]#CCCC + [CH2]C(C)(C)C", "bond_dissociation_enthalpy_kj_per_mol": 527.4}
{"substituent": "methoxy", "molecule": "COCC#CCC(C)(C)C", "product": "[C]#CCOC + [CH2]C(C)(C)C", "bond_dissociation_enthalpy_kj_per_mol": 528.6}
{"substituent": "tert-butyl", "molecule": "CC(C)(C)CC#CCC(C)(C)C", "product": "[CH2]C(C)(C)C + [C]#CCC(C)(C)C", "bond_dissociation_enthalpy_kj_per_mol": 528.6}
{"substituent": "vinyl", "molecule": "C=CCC#CCC(C)(C)C", "product": "[C]#CCC=C + [CH2]C(C)(C)C", "bond_dissociation_enthalpy_kj_per_mol": 528.8}
{"substituent": "cyclopropyl", "molecule": "CC(C)(C)CC#CCC1CC1", "product": "[CH2]C(C)(C)C + [C]#CCC1CC1", "bond_dissociation_enthalpy_kj_per_mol": 529.4}
{"substituent": "hydroxy", "molecule": "CC(C)(C)CC#CCO", "product": "[CH2]C(C)(C)C + [C]#CCO", "bond_dissociation_enthalpy_kj_per_mol": 529.5}
{"substituent": "phenyl", "molecule": "CC(C)(C)CC#CCc1ccccc1", "product": "[CH2]C(C)(C)C + [C]#CCc1ccccc1", "bond_dissociation_enthalpy_kj_per_mol": 530.2}
{"substituent": "methylthio", "molecule": "CSCC#CCC(C)(C)C", "product": "[C]#CCSC + [CH2]C(C)(C)C", "bond_dissociation_enthalpy_kj_per_mol": 530.3}
{"substituent": "benzyl", "molecule": "CC(C)(C)CC#CCCc1ccccc1", "product": "[CH2]C(C)(C)C + [C]#CCCc1ccccc1", "bond_dissociation_enthalpy_kj_per_mol": 530.6}
{"substituent": "mercapto", "molecule": "CC(C)(C)CC#CCS", "product": "[CH2]C(C)(C)C + [C]#CCS", "bond_dissociation_enthalpy_kj_per_mol": 530.6}
{"substituent": "formyl", "molecule": "CC(C)(C)CC#CCC=O", "product": "[CH2]C(C)(C)C + [C]#CCC=O", "bond_dissociation_enthalpy_kj_per_mol": 530.9}
{"substituent": "ethynyl", "molecule": "C#CCC#CCC(C)(C)C", "product": "[C]#CCC#C + [CH2]C(C)(C)C", "bond_dissociation_enthalpy_kj_per_mol": 531.0}
{"substituent": "acetyl", "molecule": "CC(=O)CC#CCC(C)(C)C", "product": "[C]#CCC(C)=O + [CH2]C(C)(C)C", "bond_dissociation_enthalpy_kj_per_mol": 531.3}
{"substituent": "acetamido", "molecule": "CC(=O)NCC#CCC(C)(C)C", "product": "[C]#CCNC(C)=O + [CH2]C(C)(C)C", "bond_dissociation_enthalpy_kj_per_mol": 531.4}
{"substituent": "carbamoyl", "molecule": "CC(C)(C)CC#CCC(N)=O", "product": "[CH2]C(C)(C)C + [C]#CCC(N)=O", "bond_dissociation_enthalpy_kj_per_mol": 531.5}
{"substituent": "fluoro", "molecule": "CC(C)(C)CC#CCF", "product": "[CH2]C(C)(C)C + [C]#CCF", "bond_dissociation_enthalpy_kj_per_mol": 533.0}
{"substituent": "chloro", "molecule": "CC(C)(C)CC#CCCl", "product": "[CH2]C(C)(C)C + [C]#CCCl", "bond_dissociation_enthalpy_kj_per_mol": 533.7}
{"substituent": "methoxycarbonyl", "molecule": "COC(=O)CC#CCC(C)(C)C", "product": "[C]#CCC(=O)OC + [CH2]C(C)(C)C", "bond_dissociation_enthalpy_kj_per_mol": 534.0}
{"substituent": "acetoxy", "molecule": "CC(=O)OCC#CCC(C)(C)C", "product": "[C]#CCOC(C)=O + [CH2]C(C)(C)C", "bond_dissociation_enthalpy_kj_per_mol": 534.3}
{"substituent": "carboxy", "molecule": "CC(C)(C)CC#CCC(=O)O", "product": "[CH2]C(C)(C)C + [C]#CCC(=O)O", "bond_dissociation_enthalpy_kj_per_mol": 534.6}
{"substituent": "bromo", "molecule": "CC(C)(C)CC#CCBr", "product": "[CH2]C(C)(C)C + [C]#CCBr", "bond_dissociation_enthalpy_kj_per_mol": 535.1}
{"substituent": "trifluoromethyl", "molecule": "CC(C)(C)CC#CCC(F)(F)F", "product": "[CH2]C(C)(C)C + [C]#CCC(F)(F)F", "bond_dissociation_enthalpy_kj_per_mol": 535.5}
{"substituent": "cyano", "molecule": "CC(C)(C)CC#CCC#N", "product": "[CH2]C(C)(C)C + [C]#CCC#N", "bond_dissociation_enthalpy_kj_per_mol": 536.0}
{"substituent": "methylsulfonyl", "molecule": "CC(C)(C)CC#CCS(C)(=O)=O", "product": "[CH2]C(C)(C)C + [C]#CCS(C)(=O)=O", "bond_dissociation_enthalpy_kj_per_mol": 539.4}
{"substituent": "nitro", "molecule": "CC(C)(C)CC#CC[N+](=O)[O-]", "product": "[CH2]C(C)(C)C + [C]#CC[N+](=O)[O-]", "bond_dissociation_enthalpy_kj_per_mol": 542.5}

{"substituent": "vinyl", "molecule": "C=CC(C)(C)CC", "product": "C=C[C](C)CC + [CH3]", "bond_dissociation_enthalpy_kj_per_mol": 305.3}
{"substituent": "phenyl", "molecule": "CCC(C)(C)c1ccccc1", "product": "CC[C](C)c1ccccc1 + [CH3]", "bond_dissociation_enthalpy_kj_per_mol": 317.0}
{"substituent": "ethynyl", "molecule": "C#CC(C)(C)CC", "product": "C#C[C](C)CC + [CH3]", "bond_dissociation_enthalpy_kj_per_mol": 320.5}
{"substituent": "formyl", "molecule": "CCC(C)(C)C=O", "product": "CC[C](C)C=O + [CH3]", "bond_dissociation_enthalpy_kj_per_mol": 320.6}
{"substituent": "acetyl", "molecule": "CCC(C)(C)C(C)=O", "product": "CC[C](C)C(C)=O + [CH3]", "bond_dissociation_enthalpy_kj_per_mol": 325.0}
{"substituent": "cyano", "molecule": "CCC(C)(C)C#N", "product": "CC[C](C)C#N + [CH3]", "bond_dissociation_enthalpy_kj_per_mol": 334.1}
{"substituent": "carboxy", "molecule": "CCC(C)(C)C(=O)O", "product": "CC[C](C)C(=O)O + [CH3]", "bond_dissociation_enthalpy_kj_per_mol": 334.6}
{"substituent": "dimethylamino", "molecule": "CCC(C)(C)N(C)C", "product": "CC[C](C)N(C)C + [CH3]", "bond_dissociation_enthalpy_kj_per_mol": 335.7}
{"substituent": "methoxycarbonyl", "molecule": "CCC(C)(C)C(=O)OC", "product": "CC[C](C)C(=O)OC + [CH3]", "bond_dissociation_enthalpy_kj_per_mol": 337.1}
{"substituent": "carbamoyl", "molecule": "CCC(C)(C)C(N)=O", "product": "CC[C](C)C(N)=O + [CH3]", "bond_dissociation_enthalpy_kj_per_mol": 339.1}
{"substituent": "amino", "molecule": "CCC(C)(C)N", "product": "CC[C](C)N + [CH3]", "bond_dissociation_enthalpy_kj_per_mol": 343.3}
{"substituent": "methylthio", "molecule": "CCC(C)(C)SC", "product": "CC[C](C)SC + [CH3]", "bond_dissociation_enthalpy_kj_per_mol": 344.0}
{"substituent": "mercapto", "molecule": "CCC(C)(C)S", "product": "CC[C](C)S + [CH3]", "bond_dissociation_enthalpy_kj_per_mol": 347.9}
{"substituent": "tert-butyl", "molecule": "CCC(C)(C)C(C)(C)C", "product": "CC[C](C)C(C)(C)C + [CH3]", "bond_dissociation_enthalpy_kj_per_mol": 349.4}
{"substituent": "acetamido", "molecule": "CCC(C)(C)NC(C)=O", "product": "CC[C](C)NC(C)=O + [CH3]", "bond_dissociation_enthalpy_kj_per_mol": 353.2}
{"substituent": "nitro", "molecule": "CCC(C)(C)[N+](=O)[O-]", "product": "CC[C](C)[N+](=O)[O-] + [CH3]", "bond_dissociation_enthalpy_kj_per_mol": 353.5}
{"substituent": "cyclopropyl", "molecule": "CCC(C)(C)C1CC1", "product": "CC[C](C)C1CC1 + [CH3]", "bond_dissociation_enthalpy_kj_per_mol": 354.5}
{"substituent": "isopropyl", "molecule": "CCC(C)(C)C(C)C", "product": "CC[C](C)C(C)C + [CH3]", "bond_dissociation_enthalpy_kj_per_mol": 357.5}
{"substituent": "methoxy", "molecule": "CCC(C)(C)OC", "product": "CC[C](C)OC + [CH3]", "bond_dissociation_enthalpy_kj_per_mol": 357.9}
{"substituent": "hydroxy", "molecule": "CCC(C)(C)O", "product": "CC[C](C)O + [CH3]", "bond_dissociation_enthalpy_kj_per_mol": 359.2}
{"substituent": "methylsulfonyl", "molecule": "CCC(C)(C)S(C)(=O)=O", "product": "CC[C](C)S(C)(=O)=O + [CH3]", "bond_dissociation_enthalpy_kj_per_mol": 362.0}
{"substituent": "ethyl", "molecule": "CCC(C)(C)CC", "product": "CC[C](C)CC + [CH3]", "bond_dissociation_enthalpy_kj_per_mol": 363.3}
{"substituent": "benzyl", "molecule": "CCC(C)(C)Cc1ccccc1", "product": "CC[C](C)Cc1ccccc1 + [CH3]", "bond_dissociation_enthalpy_kj_per_mol": 363.6}
{"substituent": "methyl", "molecule": "CCC(C)(C)C", "product": "CC[C](C)C + [CH3]", "bond_dissociation_enthalpy_kj_per_mol": 364.0}
{"substituent": "aminomethyl", "molecule": "CCC(C)(C)CN", "product": "CC[C](C)CN + [CH3]", "bond_dissociation_enthalpy_kj_per_mol": 364.6}
{"substituent": "hydroxymethyl", "molecule": "CCC(C)(C)CO", "product": "CC[C](C)CO + [CH3]", "bond_dissociation_enthalpy_kj_per_mol": 365.6}
{"substituent": "chloro", "molecule": "CCC(C)(C)Cl", "product": "CC[C](C)Cl + [CH3]", "bond_dissociation_enthalpy_kj_per_mol": 366.2}
{"substituent": "H", "molecule": "CCC(C)C", "product": "C[CH]CC + [CH3]", "bond_dissociation_enthalpy_kj_per_mol": 367.7}
{"substituent": "bromo", "molecule": "CCC(C)(C)Br", "product": "CC[C](C)Br + [CH3]", "bond_dissociation_enthalpy_kj_per_mol": 369.0}
{"substituent": "trifluoromethyl", "molecule": "CCC(C)(C)C(F)(F)F", "product": "CC[C](C)C(F)(F)F + [CH3]", "bond_dissociation_enthalpy_kj_per_mol": 370.0}
{"substituent": "acetoxy", "molecule": "CCC(C)(C)OC(C)=O", "product": "CC[C](C)OC(C)=O + [CH3]", "bond_dissociation_enthalpy_kj_per_mol": 371.1}
{"substituent": "fluoro", "molecule": "CCC(C)(C)F", "product": "CC[C](C)F + [CH3]", "bond_dissociation_enthalpy_kj_per_mol": 379.2}